Conformers, computed (gas phase, atoms numbered as in the SMILES, hydrogens last, ±0.004 eV)

CONC(=S)Nc1ccc([N+](=O)[O-])cc1

| conformer | shape | relative energy (eV) |
| --- | --- | --- |
| 1 | C1-O2-N3-C4 -127°; O2-N3-C4-S5 -160°; N3-C4-N6-C7 177°; C4-N6-C7-C8 161°; C9-C10-N11-O12 -179°; hydrogen bond N6-H···O2 2.01 Å | 0.000 |
| 2 | C1-O2-N3-C4 -79°; O2-N3-C4-S5 156°; N3-C4-N6-C7 -179°; C4-N6-C7-C8 -173°; C9-C10-N11-O12 0°; hydrogen bond N6-H···O2 2.07 Å | 0.058 |
| 3 | C1-O2-N3-C4 -70°; O2-N3-C4-S5 146°; N3-C4-N6-C7 -26°; C4-N6-C7-C8 168°; C9-C10-N11-O12 1° | 0.171 |
| 4 | C1-O2-N3-C4 157°; O2-N3-C4-S5 142°; N3-C4-N6-C7 -23°; C4-N6-C7-C8 -28°; C9-C10-N11-O12 -179° | 0.188 |

CONC(=S)Nc1ccco1

| conformer | shape | relative energy (eV) |
| --- | --- | --- |
| 1 | C1-O2-N3-C4 -126°; O2-N3-C4-S5 -161°; N3-C4-N6-C7 174°; C4-N6-C7-C8 -4° | 0.000 |
| 2 | C1-O2-N3-C4 77°; O2-N3-C4-S5 -156°; N3-C4-N6-C7 178°; C4-N6-C7-C8 -4° | 0.052 |
| 3 | C1-O2-N3-C4 125°; O2-N3-C4-S5 161°; N3-C4-N6-C7 -175°; C4-N6-C7-C8 -98° | 0.089 |
| 4 | C1-O2-N3-C4 -97°; O2-N3-C4-S5 17°; N3-C4-N6-C7 -7°; C4-N6-C7-C8 -125° | 0.198 |
| 5 | C1-O2-N3-C4 100°; O2-N3-C4-S5 -21°; N3-C4-N6-C7 -5°; C4-N6-C7-C8 36° | 0.201 |

COc1ccc(NC(=S)NCF)cc1

| conformer | shape | relative energy (eV) |
| --- | --- | --- |
| 1 | C1-O2-C3-C4 180°; C5-C6-N7-C8 112°; C6-N7-C8-S9 179°; N7-C8-N10-C11 171°; C8-N10-C11-F12 -90° | 0.000 |
| 2 | C1-O2-C3-C4 1°; C5-C6-N7-C8 -119°; C6-N7-C8-S9 -174°; N7-C8-N10-C11 -169°; C8-N10-C11-F12 90° | 0.002 |
| 3 | C1-O2-C3-C4 -1°; C5-C6-N7-C8 67°; C6-N7-C8-S9 -179°; N7-C8-N10-C11 172°; C8-N10-C11-F12 -87° | 0.010 |
| 4 | C1-O2-C3-C4 -180°; C5-C6-N7-C8 -55°; C6-N7-C8-S9 -2°; N7-C8-N10-C11 -13°; C8-N10-C11-F12 75° | 0.081 |

COc1ccc(NC(=S)NOC(F)(F)F)cc1

| conformer | shape | relative energy (eV) |
| --- | --- | --- |
| 1 | C1-O2-C3-C4 -180°; C5-C6-N7-C8 -47°; C6-N7-C8-S9 1°; N7-C8-N10-O11 29°; C8-N10-O11-C12 -130° | 0.000 |
| 2 | C1-O2-C3-C4 -180°; C5-C6-N7-C8 -46°; C6-N7-C8-S9 0°; N7-C8-N10-O11 30°; C8-N10-O11-C12 -127° | 0.000 |
| 3 | C1-O2-C3-C4 0°; C5-C6-N7-C8 -23°; C6-N7-C8-S9 3°; N7-C8-N10-O11 -28°; C8-N10-O11-C12 127° | 0.012 |
| 4 | C1-O2-C3-C4 -180°; C5-C6-N7-C8 135°; C6-N7-C8-S9 3°; N7-C8-N10-O11 -28°; C8-N10-O11-C12 126° | 0.012 |
| 5 | C1-O2-C3-C4 -1°; C5-C6-N7-C8 168°; C6-N7-C8-S9 1°; N7-C8-N10-O11 -29°; C8-N10-O11-C12 129° | 0.025 |

COc1ccc(NC(=S)NS(C)(=O)=O)cc1

| conformer | shape | relative energy (eV) |
| --- | --- | --- |
| 1 | C1-O2-C3-C4 -180°; C5-C6-N7-C8 -173°; C6-N7-C8-S9 -5°; N7-C8-N10-S11 -43°; C8-N10-S11-C12 -58°; hydrogen bond N7-H···O14 1.95 Å | 0.000 |
| 2 | C1-O2-C3-C4 0°; C5-C6-N7-C8 147°; C6-N7-C8-S9 -2°; N7-C8-N10-S11 -29°; C8-N10-S11-C12 -62°; hydrogen bond N7-H···O14 1.94 Å | 0.009 |
| 3 | C1-O2-C3-C4 -1°; C5-C6-N7-C8 171°; C6-N7-C8-S9 -3°; N7-C8-N10-S11 -39°; C8-N10-S11-C12 -59°; hydrogen bond N7-H···O14 1.94 Å | 0.015 |
| 4 | C1-O2-C3-C4 -1°; C5-C6-N7-C8 55°; C6-N7-C8-S9 -171°; N7-C8-N10-S11 -153°; C8-N10-S11-C12 -78° | 0.129 |
| 5 | C1-O2-C3-C4 -180°; C5-C6-N7-C8 -58°; C6-N7-C8-S9 171°; N7-C8-N10-S11 155°; C8-N10-S11-C12 76° | 0.137 |

COc1ccc(NC(=S)N[S@](C)=O)cc1

| conformer | shape | relative energy (eV) |
| --- | --- | --- |
| 1 | C1-O2-C3-C4 179°; C5-C6-N7-C8 -121°; C6-N7-C8-S9 -177°; N7-C8-N10-S11 -162°; C8-N10-S11-C12 -92° | 0.000 |
| 2 | C1-O2-C3-C4 0°; C5-C6-N7-C8 -119°; C6-N7-C8-S9 -178°; N7-C8-N10-S11 -164°; C8-N10-S11-C12 -91° | 0.007 |
| 3 | C1-O2-C3-C4 0°; C5-C6-N7-C8 -64°; C6-N7-C8-S9 -175°; N7-C8-N10-S11 -161°; C8-N10-S11-C12 -91° | 0.008 |
| 4 | C1-O2-C3-C4 0°; C5-C6-N7-C8 114°; C6-N7-C8-S9 -176°; N7-C8-N10-S11 -161°; C8-N10-S11-C12 -91° | 0.009 |
| 5 | C1-O2-C3-C4 -179°; C5-C6-N7-C8 174°; C6-N7-C8-S9 -5°; N7-C8-N10-S11 -43°; C8-N10-S11-C12 -174°; hydrogen bond N7-H···O13 2.05 Å | 0.063 |